Geometry, calculated (isolated molecules, Å, at the energy minimum)

CC[C@@]1(NO)N[C@@]2(C#N)CC[C@@](/C=N/O)([N+](=O)[O-])N[C@@H]12, C10H16N6O4:

36
C10H16N6O4
O 1.555 -3.078 -0.015
H 2.547 1.814 4.006
H 0.112 1.296 0.489
C -1.235 -1.606 1.195
N 0.911 -0.543 -0.111
C 0.834 1.192 -3.064
C 2.237 -0.190 1.857
C 1.227 -1.085 1.203
H 0.669 -1.324 -0.712
C -0.954 0.610 -1.358
C -0.310 0.261 -2.685
H -2.923 -0.094 -1.099
H 0.206 -2.280 2.690
H 1.587 1.224 -2.276
H -1.095 0.288 -3.442
H -1.061 -2.365 0.434
H -2.088 -1.919 1.794
H 1.320 0.847 -3.974
O 2.755 -2.770 1.764
H 0.479 2.205 -3.252
C -0.190 0.389 -0.031
N -1.465 1.977 -1.266
H 3.221 -0.107 1.406
H -0.164 -0.571 2.755
N 1.889 0.515 2.854
H -3.139 2.558 -1.926
H 0.037 -0.771 -2.638
C -1.509 -0.277 0.489
N -2.951 1.266 2.044
C -2.305 0.608 1.344
N -1.965 -0.364 -0.914
N 1.923 -2.423 0.947
O -2.378 2.165 -2.359
H -0.694 2.608 -1.474
C -0.006 -1.407 2.075
O 2.925 1.353 3.253

Rotational constants (GHz): 0.480, 0.254, 0.233

CC[C@@]1(NO)N[C@@]2(C#N)CC[C@@](/C=N\O)([N+](=O)[O-])N[C@H]12, C10H16N6O4:

36
C10H16N6O4
N -0.047 -0.354 -1.037
C -1.179 -2.204 -2.030
O -3.079 -0.614 0.352
N 1.201 0.684 1.946
C 0.775 2.842 0.706
H -0.332 -2.176 -2.701
H -0.517 2.853 -1.036
H 1.600 3.423 1.121
H -3.803 -3.578 -1.843
O 3.515 1.696 0.655
H -0.134 -2.925 0.216
H 1.148 3.331 -1.371
C -0.438 -1.440 1.754
H -1.237 -0.822 2.158
H 3.941 2.380 0.133
H -0.042 2.890 1.424
N 2.423 1.283 -0.181
O -3.157 -2.992 -1.442
N -2.114 -3.002 -2.365
N -2.437 -0.541 -0.677
H -0.138 -2.171 2.504
H 0.049 4.444 -0.552
H -1.820 -2.715 0.651
C 1.217 1.398 0.612
C 1.800 -1.403 0.825
N 2.681 -2.093 0.527
H -0.791 0.780 0.588
C -0.890 -2.183 0.475
O -2.703 0.174 -1.630
C 0.145 0.366 0.194
C 0.343 3.400 -0.642
C 0.694 -0.542 1.288
H 2.626 0.311 -0.385
H -0.322 0.239 -1.813
C -1.088 -1.334 -0.800
H 2.114 0.599 2.378

Rotational constants (GHz): 0.611, 0.262, 0.226

CC[C@@]1(NO)N[C@@]2(C#N)CC[C@](/C=N/O)([N+](=O)[O-])N[C@@H]12, C10H16N6O4:

36
C10H16N6O4
H -1.003 0.801 -1.368
O 1.291 3.777 -0.455
H -0.242 -1.765 -2.348
H 0.951 2.673 1.875
H -1.925 1.640 1.549
H 0.268 -3.091 3.625
H -1.425 3.318 1.389
N 0.186 2.887 -0.680
H -0.396 -0.498 1.172
O -0.087 -3.511 2.838
H -0.964 -3.868 0.638
C 1.309 0.578 -2.589
H 2.485 1.649 -0.522
C 1.151 0.128 -1.202
N 1.759 1.022 -0.198
N 1.419 0.957 -3.678
H 1.763 -1.555 -0.047
C -0.695 -2.837 0.837
C -1.195 2.377 1.883
C 1.451 -1.363 -1.074
N -0.799 -0.501 0.246
H 2.258 -1.667 -1.738
H 0.255 2.678 -1.672
C -0.261 0.503 -0.628
N -2.240 -2.084 -0.906
C 0.456 1.676 0.086
C 0.222 1.925 1.560
H -1.317 2.512 2.957
H 0.479 1.016 2.107
C -0.850 -1.823 -0.261
O -2.924 -1.124 -1.192
C 0.162 -2.111 -1.393
N -0.214 -2.453 1.949
H 0.864 4.573 -0.132
O -2.505 -3.253 -1.150
H 0.313 -3.185 -1.479

Rotational constants (GHz): 0.484, 0.264, 0.229

CC(=O)c1cccc(/N=C(/Cl)[C@@H]2C[C@@H]2OC(F)(F)F)c1, C13H11ClF3NO2:

31
C13H11ClF3NO2
C -1.644 0.451 0.659
C -2.672 2.417 -0.279
Cl -1.423 -3.378 1.399
H -0.726 -3.999 -1.081
C -1.284 -1.834 0.612
F 1.487 -1.569 1.570
C -0.291 2.365 0.073
O 1.117 4.148 -0.554
H 2.104 2.154 1.600
C -0.644 -1.821 -0.724
C -1.433 3.034 -0.370
H -0.671 -3.000 -2.617
F 2.924 -3.170 1.517
H -3.748 0.649 0.333
C 1.032 3.057 -0.027
C 2.247 2.369 0.541
F 3.042 -1.553 0.096
O 1.447 -3.104 -0.049
N -1.774 -0.840 1.216
C -0.467 -3.069 -1.561
H -3.561 2.937 -0.608
H 1.361 -1.809 -1.683
C 2.211 -2.358 0.768
H 0.471 0.541 0.942
C -2.786 1.132 0.244
H -0.854 -0.907 -1.261
H 2.425 1.419 0.036
C 0.729 -2.388 -1.024
H -1.328 4.033 -0.768
H 3.108 3.017 0.410
C -0.399 1.075 0.588

Rotational constants (GHz): 0.431, 0.233, 0.174

O=C(C(=O)C(F)(F)F)c1ccc(F)cc1, C9H4F4O2:

19
C9H4F4O2
H 1.683 0.093 0.735
H 2.794 -1.996 -0.018
C -0.112 -0.267 -0.404
H -0.610 -2.981 -2.401
F -1.813 3.640 1.324
C -0.854 0.930 0.034
C 1.139 -2.569 -1.240
C -0.135 -2.294 -1.717
F 1.746 -3.687 -1.647
C -0.759 -1.136 -1.289
C 1.804 -1.735 -0.360
O 0.983 2.358 0.693
C -0.151 2.007 0.867
F -0.277 3.345 2.801
O -2.007 1.160 -0.265
F -1.811 1.856 2.548
C 1.171 -0.572 0.058
H -1.753 -0.887 -1.629
C -1.040 2.733 1.908

Rotational constants (GHz): 1.681, 0.277, 0.255

C[S@@](=O)C1=C[C@@H]1CCl, C5H7ClOS:

15
C5H7ClOS
H -2.399 -0.080 -0.137
O -0.658 -0.522 2.933
C 0.784 -0.052 -0.910
S -0.909 0.253 1.705
H -3.172 -0.338 1.453
C 1.399 -0.804 0.238
H 0.298 -0.617 -1.701
C 1.373 1.253 -1.361
H 2.227 -1.406 0.557
C -2.289 -0.527 0.849
H -2.090 -1.594 0.782
H 1.774 1.812 -0.520
C 0.278 -0.209 0.504
Cl 2.731 0.968 -2.495
H 0.652 1.864 -1.898

Rotational constants (GHz): 4.379, 0.557, 0.534